**Electron affinities of radicals, calculated (isolated molecules, 298.15 K, ±2 kJ/mol)**

radical: anion, electron affinity (kJ/mol)
- [CH2]S(=O)(=O)c1ccoc1: [CH2-]S(=O)(=O)c1ccoc1, 229.8
- [CH2]S(=O)(=O)c1cocc1OC: [CH2-]S(=O)(=O)c1cocc1OC, 233.4
- [CH2]S(=O)(=O)c1cocc1F: [CH2-]S(=O)(=O)c1cocc1F, 246.2
- [CH2]S(=O)(=O)c1cocc1Br: [CH2-]S(=O)(=O)c1cocc1Br, 247.4
- [CH2]S(=O)(=O)c1cocc1C(F)(F)F: [CH2-]S(=O)(=O)c1cocc1C(F)(F)F, 254.1
- [CH2]S(=O)(=O)c1cocc1S(C)(=O)=O: [CH2-]S(=O)(=O)c1cocc1S(C)(=O)=O, 262.2
- [CH2]S(=O)(=O)c1cocc1[N+](=O)[O-]: [CH2-]S(=O)(=O)c1cocc1[N+](=O)[O-], 263.8
- [CH2]S(=O)(=O)c1cocc1C#N: [CH2-]S(=O)(=O)c1cocc1C#N, 267.5